**Calculated enthalpies of isomers (gas phase, 298.15 K)**

C8H17N3 (±0.5 kcal/mol)

isomer	relative enthalpy (kcal/mol)
C=CN1CCN(N(C)C)CC1	49.1
C1C[C@H]2CNNCC[C@@H]2CN1	25.3
C1CNCC[C@H]2NNC[C@@H]2C1	31.7
C1C[C@H]2NCC[C@@H]2CNCN1	15.4
C=C[C@H]1C[C@H](NN)[C@](C)(N)C1	30.3
C=C[C@H]1CNCN[C@@H]1N(C)C	28.8
NCN1CCN(C2CC2)CC1	31.4
CN[C@]12CCC[C@@]1(N)CCN2	0.0

C5H9N3O3 (±0.2 kcal/mol)

isomer	relative enthalpy (kcal/mol)
CN(/C=C\[N+](=O)[O-])CC(N)=O	2.8
CN(/C=C/[N+](=O)[O-])CC(N)=O	0.0

C8H17N3O2S (±0.6 kcal/mol)

isomer	relative enthalpy (kcal/mol)
CCO[C@H]1C[C@](N)(SC)[C@@H](C(N)=O)N1	0.0
C[C@H]1[C@H](CO)[C@H](C(N)=O)CS[C@H]1NN	14.4
O=S(=O)([C@H]1CCCN1)[C@H]1CCNCN1	25.8

C5H13NOSi (±0.18 kcal/mol)

isomer	relative enthalpy (kcal/mol)
CC(C)/C(C[SiH3])=N/O	0.0
CC(C)/C(C[SiH3])=N\O	2.2

C14H25BN2O5S2 (±0.3 kcal/mol)

isomer	relative enthalpy (kcal/mol)
COC(=O)[C@]12CC[C@]1(B(O)O)S[C@@H]1O[C@H](C)[C@H](CN)C[C@@]1(S)CN2	7.4
COC(=O)[C@]12CC[C@]1(B(O)O)S[C@H]1O[C@H](C)[C@@H](CN)C[C@]1(S)CN2	10.3
COC(=O)[C@]12CC[C@]1(B(O)O)S[C@H]1O[C@@H](C)[C@H](CN)C[C@]1(S)CN2	4.9
COC(=O)[C@]12CC[C@@]1(B(O)O)S[C@H]1O[C@H](C)[C@H](CN)C[C@@]1(S)CN2	0.0

C9H11NOS (±0.2 kcal/mol)

isomer	relative enthalpy (kcal/mol)
c1cc2c(s1)[C@H]1OCCC[C@@H]1N2	3.7
c1cc2c(s1)[C@H]1OCCC[C@H]1N2	0.0